Electron affinities of radicals (computed, gas phase, 298.15 K, machine-learned potential, ±2 kJ/mol):

{"radical": "[O]CCc1cccc(OS(=O)(=O)O)c1", "anion": "O=S(=O)(O)Oc1cccc(CC[O-])c1", "electron_affinity_kj_per_mol": 238}
{"radical": "[O]P(=O)(O)Oc1cccc(CBr)c1", "anion": "O=P([O-])(O)Oc1cccc(CBr)c1", "electron_affinity_kj_per_mol": 460}
{"radical": "[O]S(=O)(=O)Oc1cccc(CCO)c1", "anion": "O=S(=O)([O-])Oc1cccc(CCO)c1", "electron_affinity_kj_per_mol": 503}